Geometry (calculated, gas phase, Å, at the energy minimum):

**Nc1cc2cnccc2cc1/N=N/[C@H]1c2ncccc2C[C@H]1N, C17H16N6**

Rotational constants (GHz): 0.503, 0.126, 0.121

39
Nc1cc2cnccc2cc1/N=N/[C@H]1c2ncccc2C[C@H]1N
N 2.583 -2.371 -1.127
C 1.773 -1.539 -1.875
C 2.005 -1.292 -3.213
C 1.200 -0.384 -3.927
C 1.410 -0.107 -5.306
N 0.690 0.729 -6.012
C -0.329 1.374 -5.377
C -0.633 1.193 -4.056
C 0.139 0.294 -3.282
C -0.093 0.038 -1.917
C 0.700 -0.852 -1.233
N 0.489 -1.211 0.132
N -0.243 -0.432 0.770
C -0.453 -0.855 2.153
C 0.055 0.247 3.050
N 1.321 0.370 3.429
C 1.588 1.426 4.207
C 0.632 2.355 4.607
C -0.689 2.204 4.194
C -0.984 1.115 3.390
C -2.273 0.649 2.779
C -1.977 -0.825 2.454
N -2.877 -1.359 1.453
H 3.063 -3.089 -1.641
H 2.184 -2.677 -0.255
H 2.819 -1.795 -3.721
H 2.218 -0.614 -5.823
H -0.901 2.056 -5.990
H -1.453 1.732 -3.601
H -0.902 0.531 -1.395
H 0.019 -1.821 2.332
H 2.616 1.532 4.527
H 0.924 3.182 5.238
H -1.451 2.910 4.495
H -2.478 1.195 1.854
H -3.138 0.758 3.430
H -2.114 -1.403 3.370
H -2.728 -2.351 1.325
H -2.711 -0.915 0.559

**Nc1cc2cocc2c(OC(F)(F)F)c1N, C9H7F3N2O2**

Rotational constants (GHz): 0.716, 0.493, 0.313

23
Nc1cc2cocc2c(OC(F)(F)F)c1N
N -1.836 -2.522 -0.227
C -0.981 -1.497 0.208
C -0.364 -1.500 1.420
C 0.433 -0.377 1.792
C 1.158 -0.055 2.907
O 1.751 1.153 2.741
C 1.420 1.625 1.514
C 0.609 0.725 0.881
C -0.062 0.684 -0.371
O -0.036 1.798 -1.223
C 1.012 1.878 -2.069
F 0.843 2.958 -2.812
F 1.095 0.820 -2.875
F 2.178 1.982 -1.435
C -0.861 -0.368 -0.700
N -1.551 -0.454 -1.907
H -1.651 -2.797 -1.182
H -1.810 -3.329 0.377
H -0.471 -2.348 2.084
H 1.341 -0.550 3.842
H 1.826 2.580 1.242
H -2.483 -0.823 -1.789
H -1.562 0.416 -2.416

**Nc1cc2ncc(CS(N)(=O)=O)cc2cc1C(F)(F)F, C11H10F3N3O2S**

Rotational constants (GHz): 0.749, 0.136, 0.123

30
Nc1cc2ncc(CS(N)(=O)=O)cc2cc1C(F)(F)F
N -0.173 3.112 -3.214
C -0.047 2.253 -2.137
C 0.287 0.929 -2.329
C 0.484 0.057 -1.242
N 0.811 -1.242 -1.508
C 0.984 -2.041 -0.481
C 0.862 -1.658 0.878
C 1.059 -2.671 1.960
S -0.482 -3.300 2.597
N -1.184 -3.953 1.264
O -0.170 -4.371 3.488
O -1.264 -2.179 3.014
C 0.529 -0.356 1.150
C 0.332 0.540 0.080
C -0.012 1.896 0.270
C -0.193 2.733 -0.798
C -0.532 4.173 -0.554
F -1.664 4.531 -1.195
F -0.718 4.442 0.737
F 0.426 4.996 -0.997
H -0.275 2.655 -4.104
H -0.791 3.896 -3.105
H 0.408 0.530 -3.327
H 1.239 -3.070 -0.713
H 1.554 -2.252 2.835
H 1.621 -3.538 1.618
H -1.363 -4.938 1.394
H -2.001 -3.436 0.974
H 0.404 -0.015 2.170
H -0.132 2.274 1.276

**Nc1ccc(C#CB(O)O)c(Br)c1, C8H7BBrNO2**

Rotational constants (GHz): 0.893, 0.318, 0.235

20
Nc1ccc(C#CB(O)O)c(Br)c1
N 2.754 -1.688 2.645
C 1.852 -1.092 1.777
C 2.294 -0.480 0.600
C 1.385 0.060 -0.288
C 0.004 0.010 -0.051
C -0.911 0.568 -0.986
C -1.691 1.040 -1.789
B -2.728 1.616 -2.768
O -4.059 1.526 -2.521
O -2.367 2.237 -3.921
C -0.417 -0.608 1.133
Br -2.254 -0.718 1.539
C 0.481 -1.151 2.035
H 2.425 -1.819 3.587
H 3.689 -1.323 2.612
H 3.353 -0.434 0.384
H 1.732 0.535 -1.195
H -4.242 1.076 -1.696
H -1.418 2.266 -4.034
H 0.116 -1.622 2.937